**Computed conformers (gas phase, atoms numbered as in the SMILES, hydrogens last, ±0.1 kcal/mol)**

C=C[C@H](OC/C=C\OC(F)(F)F)C(F)(F)F

conformer: shape | relative energy (kcal/mol)
1: C1-C2-C3-O4 -118°; C2-C3-O4-C5 78°; C3-O4-C5-C6 74°; O4-C5-C6-C7 -116°; C6-C7-O8-C9 -179° | 0.00
2: C1-C2-C3-O4 -6°; C2-C3-O4-C5 137°; C3-O4-C5-C6 -72°; O4-C5-C6-C7 116°; C6-C7-O8-C9 173° | 0.88
3: C1-C2-C3-O4 -122°; C2-C3-O4-C5 75°; C3-O4-C5-C6 179°; O4-C5-C6-C7 138°; C6-C7-O8-C9 -169° | 1.24
4: C1-C2-C3-O4 -122°; C2-C3-O4-C5 73°; C3-O4-C5-C6 -180°; O4-C5-C6-C7 -133°; C6-C7-O8-C9 173° | 1.35
5: C1-C2-C3-O4 11°; C2-C3-O4-C5 85°; C3-O4-C5-C6 -176°; O4-C5-C6-C7 -135°; C6-C7-O8-C9 170° | 1.78

C=C[C@H](OC/C=C/OC(F)(F)F)SC

1: C1-C2-C3-O4 5°; C2-C3-O4-C5 165°; C3-O4-C5-C6 172°; O4-C5-C6-C7 -4°; C6-C7-O8-C9 173° | 0.00
2: C1-C2-C3-O4 4°; C2-C3-O4-C5 165°; C3-O4-C5-C6 173°; O4-C5-C6-C7 117°; C6-C7-O8-C9 175° | 0.32
3: C1-C2-C3-O4 6°; C2-C3-O4-C5 165°; C3-O4-C5-C6 -179°; O4-C5-C6-C7 -118°; C6-C7-O8-C9 -2° | 1.18
4: C1-C2-C3-O4 3°; C2-C3-O4-C5 159°; C3-O4-C5-C6 -82°; O4-C5-C6-C7 -8°; C6-C7-O8-C9 1° | 1.32
5: C1-C2-C3-O4 -108°; C2-C3-O4-C5 -54°; C3-O4-C5-C6 -166°; O4-C5-C6-C7 118°; C6-C7-O8-C9 -176° | 2.78

C=C[C@H](OC/C=C\OC(F)(F)F)SC

1: C1-C2-C3-O4 2°; C2-C3-O4-C5 163°; C3-O4-C5-C6 -84°; O4-C5-C6-C7 -133°; C6-C7-O8-C9 161° | 0.00
2: C1-C2-C3-O4 -117°; C2-C3-O4-C5 79°; C3-O4-C5-C6 77°; O4-C5-C6-C7 -114°; C6-C7-O8-C9 174° | 0.51
3: C1-C2-C3-O4 14°; C2-C3-O4-C5 81°; C3-O4-C5-C6 74°; O4-C5-C6-C7 -121°; C6-C7-O8-C9 179° | 0.55
4: C1-C2-C3-O4 14°; C2-C3-O4-C5 82°; C3-O4-C5-C6 77°; O4-C5-C6-C7 -116°; C6-C7-O8-C9 175° | 0.75
5: C1-C2-C3-O4 -12°; C2-C3-O4-C5 -72°; C3-O4-C5-C6 163°; O4-C5-C6-C7 -126°; C6-C7-O8-C9 165° | 0.89

C=C[C@H](OC/C=C/OC(F)(F)F)c1ccccc1

1: C1-C2-C3-O4 -123°; C2-C3-O4-C5 180°; C3-O4-C5-C6 -61°; O4-C5-C6-C7 116°; C6-C7-O8-C9 164° | 0.00
2: C1-C2-C3-O4 -2°; C2-C3-O4-C5 169°; C3-O4-C5-C6 174°; O4-C5-C6-C7 -4°; C6-C7-O8-C9 177° | 0.51
3: C1-C2-C3-O4 -120°; C2-C3-O4-C5 161°; C3-O4-C5-C6 -82°; O4-C5-C6-C7 -8°; C6-C7-O8-C9 -167° | 0.82
4: C1-C2-C3-O4 -119°; C2-C3-O4-C5 78°; C3-O4-C5-C6 82°; O4-C5-C6-C7 9°; C6-C7-O8-C9 168° | 0.96
5: C1-C2-C3-O4 132°; C2-C3-O4-C5 166°; C3-O4-C5-C6 174°; O4-C5-C6-C7 117°; C6-C7-O8-C9 168° | 1.07

C=C[C@H](OC/C=C\OC(F)(F)F)c1ccccc1

1: C1-C2-C3-O4 -120°; C2-C3-O4-C5 70°; C3-O4-C5-C6 72°; O4-C5-C6-C7 -125°; C6-C7-O8-C9 159° | 0.00
2: C1-C2-C3-O4 2°; C2-C3-O4-C5 169°; C3-O4-C5-C6 87°; O4-C5-C6-C7 -130°; C6-C7-O8-C9 -180° | 0.41
3: C1-C2-C3-O4 -124°; C2-C3-O4-C5 168°; C3-O4-C5-C6 176°; O4-C5-C6-C7 -141°; C6-C7-O8-C9 167° | 0.95
4: C1-C2-C3-O4 -123°; C2-C3-O4-C5 170°; C3-O4-C5-C6 178°; O4-C5-C6-C7 135°; C6-C7-O8-C9 -169° | 1.06

C=C[C@H](OC/C=C/OC)C(=O)O

1: C1-C2-C3-O4 5°; C2-C3-O4-C5 87°; C3-O4-C5-C6 -178°; O4-C5-C6-C7 113°; C6-C7-O8-C9 1°; hydrogen bond O12-H···O4 1.88 Å | 0.00
2: C1-C2-C3-O4 -121°; C2-C3-O4-C5 72°; C3-O4-C5-C6 173°; O4-C5-C6-C7 113°; C6-C7-O8-C9 1°; hydrogen bond O12-H···O4 1.86 Å | 0.50
3: C1-C2-C3-O4 -133°; C2-C3-O4-C5 161°; C3-O4-C5-C6 65°; O4-C5-C6-C7 -114°; C6-C7-O8-C9 -1° | 0.77
4: C1-C2-C3-O4 -135°; C2-C3-O4-C5 173°; C3-O4-C5-C6 -68°; O4-C5-C6-C7 115°; C6-C7-O8-C9 1° | 0.94
5: C1-C2-C3-O4 -133°; C2-C3-O4-C5 172°; C3-O4-C5-C6 -175°; O4-C5-C6-C7 -114°; C6-C7-O8-C9 -2° | 1.62